Computed geometry (gas phase, Å, at the energy minimum)

21
C5H11NO3Si
H -1.614 0.677 3.312
C 0.639 1.786 2.176
H 1.720 1.695 2.264
H -1.287 0.549 -1.459
Si -0.159 0.460 3.260
H -1.723 -1.628 -2.528
C 0.223 1.625 0.755
H -0.444 -0.770 -3.384
C 0.776 0.248 -1.145
N 0.157 -2.440 -2.180
H -0.062 -3.193 -2.818
O 1.100 0.810 0.091
C -0.617 -0.294 -1.303
H 0.317 2.764 2.527
H 0.125 -0.868 2.687
H 1.124 -2.193 -2.342
O -0.740 2.123 0.241
C -0.693 -1.284 -2.451
H 0.415 0.557 4.613
H -0.907 -0.774 -0.367
O 1.653 0.150 -1.947

Structure: NCCC(=O)OC(=O)C[SiH3]

29
C11H13NO4
C -1.060 -0.239 -1.881
C 1.850 0.812 -2.130
O 2.207 1.429 3.128
H 1.401 -0.991 -3.079
H -1.002 0.340 -2.795
C -0.018 -1.563 -0.186
C -2.389 -1.108 -0.060
O 2.345 1.335 -3.076
C 1.421 -0.638 -2.049
H 0.215 1.680 3.272
C 0.094 -0.829 -1.363
C -2.283 -0.371 -1.243
O 2.503 0.274 0.489
H 0.864 -2.023 0.241
H -3.163 0.102 -1.659
C -1.240 -1.705 0.460
O 1.513 1.606 -1.031
H -3.696 -1.989 1.220
H 2.819 0.917 2.593
H -0.262 1.629 0.834
C 0.918 1.196 2.599
H -4.416 -1.069 0.037
H 0.688 0.127 2.580
C 1.681 1.114 0.227
N -3.604 -1.187 0.619
H -1.303 -2.278 1.376
C 0.756 1.771 1.204
H 0.959 2.843 1.197
H 2.202 -1.183 -1.522

Structure: Nc1ccc(CC(=O)OC(=O)CCO)cc1

28
C10H13NO3Si
O -1.804 -3.439 -0.909
H 3.144 -1.561 -1.612
C -1.875 1.596 0.213
C -1.022 -0.559 0.922
H 0.547 1.005 -1.555
H 2.674 1.210 -2.678
N -0.807 3.646 0.944
H 0.733 -0.476 2.148
C -1.953 0.213 0.224
C -0.007 0.101 1.609
O 0.019 -2.232 -1.249
O 1.644 -2.410 0.320
H -2.610 2.175 -0.331
C -0.855 2.253 0.907
C 0.076 1.488 1.608
C 2.102 -1.279 -1.748
Si 1.962 0.594 -1.542
C 1.278 -2.024 -0.756
H 0.873 1.980 2.152
H -1.235 4.101 0.155
C -1.136 -2.061 0.940
H -0.358 -2.489 1.569
H -2.753 -0.276 -0.320
H -2.104 -2.380 1.321
H 1.780 -1.530 -2.757
C -1.022 -2.678 -0.431
H 0.104 4.027 1.141
H 2.606 1.007 -0.284

Structure: Nc1ccc(CC(=O)OC(=O)C[SiH3])cc1

20
C5H7BF2O5
H -3.015 -0.810 0.791
H 2.712 -0.015 0.259
C 1.729 0.345 -0.056
H 2.274 2.931 -2.129
C -2.325 -1.032 -0.023
F -0.998 -2.755 -0.891
O 1.978 2.898 0.263
C -1.885 -2.470 0.098
H -2.835 -0.887 -0.971
H -1.419 -2.715 1.049
O 2.128 2.009 -1.908
H 1.843 2.653 1.183
O 1.133 0.843 2.202
C 0.871 0.328 1.157
O -0.331 -0.398 1.070
O -1.016 0.887 -0.649
C -1.173 -0.070 0.052
F -2.959 -3.277 -0.077
H 1.355 -0.300 -0.844
B 1.933 1.836 -0.579

Structure: O=C(CB(O)O)OC(=O)CC(F)F

16
C5H4BrF3O3
H 1.944 -0.211 -0.003
C -1.978 -1.357 1.163
H -2.353 -0.345 1.254
O -0.882 1.017 0.011
C 1.814 1.865 -0.439
F 3.124 1.968 -0.700
C -0.092 0.220 -0.394
F 1.179 2.716 -1.244
O -2.161 -2.409 -0.964
O -0.406 -1.069 -0.730
F 1.625 2.262 0.817
H -2.723 -2.087 1.454
C -1.574 -1.653 -0.258
H 1.595 0.158 -1.687
C 1.371 0.442 -0.660
Br -0.483 -1.517 2.381

Structure: O=C(CBr)OC(=O)CC(F)(F)F

16
C5H5BrF2O3
C 1.561 -1.722 -1.267
C 0.188 0.116 -0.311
F 2.505 -2.642 -0.944
H -2.562 0.887 0.001
H 0.660 -2.241 -1.582
C -0.874 1.948 0.791
C 1.356 -0.799 -0.094
O -0.749 3.122 0.927
Br -2.026 -0.330 2.092
O -0.686 -0.036 -1.114
F 2.032 -1.013 -2.323
O 0.254 1.177 0.546
H 2.262 -0.224 0.085
H 1.148 -1.388 0.801
C -2.189 1.231 0.958
H -2.880 1.914 1.435

Structure: O=C(CBr)OC(=O)CC(F)F